Calculated isomers of C12H14N6O3S (isolated molecules, 298.15 K, ±0.3 kcal/mol)

isomer	ΔH relative to the lowest isomer listed (kcal/mol)
NC(=O)c1ccc([C@](O)(Cc2cnsn2)NN/C=N/O)cc1	3.1
NC(=O)c1ccc([C@](O)(Cc2cnsn2)NN/C=N\O)cc1	0.0